Calculated effects of one substituent (isolated molecules, 298.15 K, ±2 kJ/mol)

Bond dissociation enthalpy:

substituent	molecule	product	bond dissociation enthalpy (kJ/mol)
methoxycarbonyl	COC(=O)c1ccc([N+](=O)[O-])nc1	COC(=O)c1[c]nc([N+](=O)[O-])cc1 + [H]	459
amino	Nc1ccc([N+](=O)[O-])nc1	Nc1[c]nc([N+](=O)[O-])cc1 + [H]	451
mercapto	O=[N+]([O-])c1ccc(S)cn1	O=[N+]([O-])c1ccc(S)[c]n1 + [H]	454
methyl	Cc1ccc([N+](=O)[O-])nc1	Cc1[c]nc([N+](=O)[O-])cc1 + [H]	453
dimethylamino	CN(C)c1ccc([N+](=O)[O-])nc1	CN(C)c1[c]nc([N+](=O)[O-])cc1 + [H]	442
nitro	O=[N+]([O-])c1ccc([N+](=O)[O-])nc1	O=[N+]([O-])c1[c]nc([N+](=O)[O-])cc1 + [H]	465
cyclopropyl	O=[N+]([O-])c1ccc(C2CC2)cn1	O=[N+]([O-])c1ccc(C2CC2)[c]n1 + [H]	450
vinyl	C=Cc1ccc([N+](=O)[O-])nc1	C=Cc1[c]nc([N+](=O)[O-])cc1 + [H]	451
hydroxymethyl	O=[N+]([O-])c1ccc(CO)cn1	O=[N+]([O-])c1ccc(CO)[c]n1 + [H]	451
bromo	O=[N+]([O-])c1ccc(Br)cn1	O=[N+]([O-])c1ccc(Br)[c]n1 + [H]	461
methoxy	COc1ccc([N+](=O)[O-])nc1	COc1[c]nc([N+](=O)[O-])cc1 + [H]	448
phenyl	O=[N+]([O-])c1ccc(-c2ccccc2)cn1	O=[N+]([O-])c1ccc(-c2ccccc2)[c]n1 + [H]	452
acetyl	CC(=O)c1ccc([N+](=O)[O-])nc1	CC(=O)c1[c]nc([N+](=O)[O-])cc1 + [H]	451
acetoxy	CC(=O)Oc1ccc([N+](=O)[O-])nc1	CC(=O)Oc1[c]nc([N+](=O)[O-])cc1 + [H]	459
chloro	O=[N+]([O-])c1ccc(Cl)cn1	O=[N+]([O-])c1ccc(Cl)[c]n1 + [H]	461
carboxy	O=C(O)c1ccc([N+](=O)[O-])nc1	O=C(O)c1[c]nc([N+](=O)[O-])cc1 + [H]	460
acetamido	CC(=O)Nc1ccc([N+](=O)[O-])nc1	CC(=O)Nc1[c]nc([N+](=O)[O-])cc1 + [H]	449
fluoro	O=[N+]([O-])c1ccc(F)cn1	O=[N+]([O-])c1ccc(F)[c]n1 + [H]	460
tert-butyl	CC(C)(C)c1ccc([N+](=O)[O-])nc1	CC(C)(C)c1[c]nc([N+](=O)[O-])cc1 + [H]	449
aminomethyl	NCc1ccc([N+](=O)[O-])nc1	NCc1[c]nc([N+](=O)[O-])cc1 + [H]	453
H	O=[N+]([O-])c1ccccn1 (2-nitropyridine)	O=[N+]([O-])c1ccc[c]n1 + [H]	456
formyl	O=Cc1ccc([N+](=O)[O-])nc1	O=Cc1[c]nc([N+](=O)[O-])cc1 + [H]	456
methylsulfonyl	CS(=O)(=O)c1ccc([N+](=O)[O-])nc1	CS(=O)(=O)c1[c]nc([N+](=O)[O-])cc1 + [H]	460
carbamoyl	NC(=O)c1ccc([N+](=O)[O-])nc1	NC(=O)c1[c]nc([N+](=O)[O-])cc1 + [H]	445
isopropyl	CC(C)c1ccc([N+](=O)[O-])nc1	CC(C)c1[c]nc([N+](=O)[O-])cc1 + [H]	451
benzyl	O=[N+]([O-])c1ccc(Cc2ccccc2)cn1	O=[N+]([O-])c1ccc(Cc2ccccc2)[c]n1 + [H]	455
methylthio	CSc1ccc([N+](=O)[O-])nc1	CSc1[c]nc([N+](=O)[O-])cc1 + [H]	450
ethynyl	C#Cc1ccc([N+](=O)[O-])nc1	C#Cc1[c]nc([N+](=O)[O-])cc1 + [H]	460
ethyl	CCc1ccc([N+](=O)[O-])nc1	CCc1[c]nc([N+](=O)[O-])cc1 + [H]	453
cyano	N#Cc1ccc([N+](=O)[O-])nc1	N#Cc1[c]nc([N+](=O)[O-])cc1 + [H]	462
hydroxy	O=[N+]([O-])c1ccc(O)cn1	O=[N+]([O-])c1ccc(O)[c]n1 + [H]	451
trifluoromethyl	O=[N+]([O-])c1ccc(C(F)(F)F)cn1	O=[N+]([O-])c1ccc(C(F)(F)F)[c]n1 + [H]	459

substituent	molecule	product	bond dissociation enthalpy (kJ/mol)
hydroxy	OC1C=CCC1	OC1[CH]CC=C1 + [H]	407
ethyl	CCC1C=CCC1	CCC1[CH]CC=C1 + [H]	407
4-aminophenyl	Nc1ccc(C2C=CCC2)cc1	Nc1ccc(C2[CH]CC=C2)cc1 + [H]	406
methyl	CC1C=CCC1	CC1[CH]CC=C1 + [H]	406
formyl	O=CC1C=CCC1	O=CC1[CH]CC=C1 + [H]	404
methoxycarbonyl	COC(=O)C1C=CCC1	COC(=O)C1[CH]CC=C1 + [H]	412
methylthio	CSC1C=CCC1	CSC1[CH]CC=C1 + [H]	401
benzyl	C1=CC(Cc2ccccc2)CC1	[CH]1CC=CC1Cc1ccccc1 + [H]	406
trimethylsilyl	C[Si](C)(C)C1C=CCC1	C[Si](C)(C)C1[CH]CC=C1 + [H]	396
carboxy	O=C(O)C1C=CCC1	O=C(O)C1[CH]CC=C1 + [H]	411
4-nitrophenyl	O=[N+]([O-])c1ccc(C2C=CCC2)cc1	O=[N+]([O-])c1ccc(C2[CH]CC=C2)cc1 + [H]	407
methylsulfonyl	CS(=O)(=O)C1C=CCC1	CS(=O)(=O)C1[CH]CC=C1 + [H]	402
isopropenyl	C=C(C)C1C=CCC1	C=C(C)C1[CH]CC=C1 + [H]	405
4-cyanophenyl	N#Cc1ccc(C2C=CCC2)cc1	N#Cc1ccc(C2[CH]CC=C2)cc1 + [H]	407
2-hydroxyethyl	OCCC1C=CCC1	OCCC1[CH]CC=C1 + [H]	404
4-(trifluoromethyl)phenyl	FC(F)(F)c1ccc(C2C=CCC2)cc1	FC(F)(F)c1ccc(C2[CH]CC=C2)cc1 + [H]	407
4-methylphenyl	Cc1ccc(C2C=CCC2)cc1	Cc1ccc(C2[CH]CC=C2)cc1 + [H]	407
amino	NC1C=CCC1	NC1[CH]CC=C1 + [H]	408
2-thienyl	C1=CC(c2cccs2)CC1	[CH]1CC=CC1c1cccs1 + [H]	407
trifluoromethoxy	FC(F)(F)OC1C=CCC1	FC(F)(F)OC1[CH]CC=C1 + [H]	411
allyl	C=CCC1C=CCC1	C=CCC1[CH]CC=C1 + [H]	406
dimethylamino	CN(C)C1C=CCC1	CN(C)C1[CH]CC=C1 + [H]	407
4-methoxyphenyl	COc1ccc(C2C=CCC2)cc1	COc1ccc(C2[CH]CC=C2)cc1 + [H]	407
fluoromethyl	FCC1C=CCC1	FCC1[CH]CC=C1 + [H]	407
vinyl	C=CC1C=CCC1	C=CC1[CH]CC=C1 + [H]	407
mercapto	SC1C=CCC1	SC1[CH]CC=C1 + [H]	402
carboxymethyl	O=C(O)CC1C=CCC1	O=C(O)CC1[CH]CC=C1 + [H]	407
cyclobutyl	C1=CC(C2CCC2)CC1	[CH]1CC=CC1C1CCC1 + [H]	406
phenoxy	C1=CC(Oc2ccccc2)CC1	[CH]1CC=CC1Oc1ccccc1 + [H]	412
aminomethyl	NCC1C=CCC1	NCC1[CH]CC=C1 + [H]	408
dihydroxyboryl	OB(O)C1C=CCC1	OB(O)C1[CH]CC=C1 + [H]	400
trifluoromethyl	FC(F)(F)C1C=CCC1	FC(F)(F)C1[CH]CC=C1 + [H]	409
silyl	[SiH3]C1C=CCC1	[SiH3]C1[CH]CC=C1 + [H]	397
fluoro	FC1C=CCC1	FC1[CH]CC=C1 + [H]	411
4-fluorophenyl	Fc1ccc(C2C=CCC2)cc1	Fc1ccc(C2[CH]CC=C2)cc1 + [H]	407
H	C1=CCCC1	[CH]1CC=CC1 + [H]	404
chloro	ClC1C=CCC1	ClC1[CH]CC=C1 + [H]	405
2-oxopropyl	CC(=O)CC1C=CCC1	CC(=O)CC1[CH]CC=C1 + [H]	406
propargyl	C#CCC1C=CCC1	C#CCC1[CH]CC=C1 + [H]	407
hydroxymethyl	OCC1C=CCC1	OCC1[CH]CC=C1 + [H]	409

Proton affinity:

substituent	molecule	product	proton affinity (kJ/mol)
formyl	O=CCNC(=O)Cc1ccccc1	O=CCNC(=[OH+])Cc1ccccc1	907
cyano	N#CCNC(=O)Cc1ccccc1	N#CCNC(=[OH+])Cc1ccccc1	868
ethynyl	C#CCNC(=O)Cc1ccccc1	C#CCNC(=[OH+])Cc1ccccc1	905
isopropyl	CC(C)CNC(=O)Cc1ccccc1	CC(C)CNC(=[OH+])Cc1ccccc1	923
vinyl	C=CCNC(=O)Cc1ccccc1	C=CCNC(=[OH+])Cc1ccccc1	915
phenyl	O=C(Cc1ccccc1)NCc1ccccc1	[OH+]=C(Cc1ccccc1)NCc1ccccc1	928
tert-butyl	CC(C)(C)CNC(=O)Cc1ccccc1	CC(C)(C)CNC(=[OH+])Cc1ccccc1	924
cyclopropyl	O=C(Cc1ccccc1)NCC1CC1	[OH+]=C(Cc1ccccc1)NCC1CC1	926
mercapto	O=C(Cc1ccccc1)NCS	[OH+]=C(Cc1ccccc1)NCS	896
carboxy	O=C(O)CNC(=O)Cc1ccccc1	O=C(O)CNC(=[OH+])Cc1ccccc1	902
acetamido	CC(=O)NCNC(=O)Cc1ccccc1	CC(=O)NCNC(=[OH+])Cc1ccccc1	951
methoxy	COCNC(=O)Cc1ccccc1	COCNC(=[OH+])Cc1ccccc1	916
methoxycarbonyl	COC(=O)CNC(=O)Cc1ccccc1	COC(=O)CNC(=[OH+])Cc1ccccc1	915
hydroxy	O=C(Cc1ccccc1)NCO	OCNC(=[OH+])Cc1ccccc1	890
trifluoromethyl	O=C(Cc1ccccc1)NCC(F)(F)F	[OH+]=C(Cc1ccccc1)NCC(F)(F)F	880
chloro	O=C(Cc1ccccc1)NCCl	[OH+]=C(Cc1ccccc1)NCCl	882
amino	NCNC(=O)Cc1ccccc1	NCNC(=[OH+])Cc1ccccc1	938
nitro	O=C(Cc1ccccc1)NC[N+](=O)[O-]	O=[N+]([O-])CNC(=[OH+])Cc1ccccc1	859
acetyl	CC(=O)CNC(=O)Cc1ccccc1	CC(=O)CNC(=[OH+])Cc1ccccc1	922
acetoxy	CC(=O)OCNC(=O)Cc1ccccc1	CC(=O)OCNC(=[OH+])Cc1ccccc1	910
bromo	O=C(Cc1ccccc1)NCBr	[OH+]=C(Cc1ccccc1)NCBr	882
benzyl	O=C(Cc1ccccc1)NCCc1ccccc1	[OH+]=C(Cc1ccccc1)NCCc1ccccc1	925
aminomethyl	NCCNC(=O)Cc1ccccc1	NCCNC(=[OH+])Cc1ccccc1	943
hydroxymethyl	O=C(Cc1ccccc1)NCCO	OCCNC(=[OH+])Cc1ccccc1	940
methylsulfonyl	CS(=O)(=O)CNC(=O)Cc1ccccc1	CS(=O)(=O)CNC(=[OH+])Cc1ccccc1	881
fluoro	O=C(Cc1ccccc1)NCF	[OH+]=C(Cc1ccccc1)NCF	878
methylthio	CSCNC(=O)Cc1ccccc1	CSCNC(=[OH+])Cc1ccccc1	906
carbamoyl	NC(=O)CNC(=O)Cc1ccccc1	NC(=O)CNC(=[OH+])Cc1ccccc1	934
methyl	CCNC(=O)Cc1ccccc1	CCNC(=[OH+])Cc1ccccc1	919
H	CNC(=O)Cc1ccccc1	CNC(=[OH+])Cc1ccccc1	914
ethyl	CCCNC(=O)Cc1ccccc1	CCCNC(=[OH+])Cc1ccccc1	921